# Calculated proton affinities (isolated molecules, 298.15 K, ±2 kJ/mol)

## C=CC(C=O)C=COC(F)(F)F

ion formed	atom	proton affinity (kJ/mol)
C=CC(C=[OH+])C=COC(F)(F)F	O	786

## C=CC(C=O)C=O

ion formed	atom	proton affinity (kJ/mol)
C=CC(C=O)C=[OH+]	O	818

## C=CC(C=O)CC(C)=O

ion formed	atom	proton affinity (kJ/mol)
C=CC(C=O)CC(C)=[OH+]	O	869

## C=CC(C=O)N(C)C

ion formed	atom	proton affinity (kJ/mol)
C=CC(C=O)[NH+](C)C	N	952

## C=CC(C=O)NC(C)=O

ion formed	atom	proton affinity (kJ/mol)
C=CC(C=O)NC(C)=[OH+]	O	894

## C=CC(C=O)Oc1ccccc1

ion formed	atom	proton affinity (kJ/mol)
C=CC(C=O)[OH+]c1ccccc1	O	819
C=CC(C=[OH+])Oc1ccccc1	O	812

## C=CC(C=O)S(C)(=O)=O

ion formed	atom	proton affinity (kJ/mol)
C=CC(C=O)S(C)(=O)=[OH+]	O	818
C=CC(C=[OH+])S(C)(=O)=O	O	805

## C=CC(C=O)S(C)=O

ion formed	atom	proton affinity (kJ/mol)
C=CC(C=O)S(C)=[OH+]	O	891